Reaction energies (calculated, gas phase, 298.15 K, machine-learned potential, ±0.03 eV)

reaction: reaction enthalpy (eV) | Gibbs energy of reaction (eV)
C=CN1CCC(C=O)C1 + OO → C=CN1CCC(C(=O)O)C1 + O: -3.836 | -3.765
C=CN1CCC(C=O)C1 + O → CC(O)N1CCC(C=O)C1: -0.473 | 0.023
C=CN1CCC(C=O)C1 + ClCl → C=CN1CC(Cl)C(C=O)C1 + Cl: -1.286 | -1.248
C=CN1CCC(C=O)C1 + Br → O=CC1CCN(CCBr)C1: -0.484 | -0.027
C=CN1CCC(C=O)C1 + Br → CC(Br)N1CCC(C=O)C1: -0.883 | -0.407
C=CN1CCC(C=O)C1 + CO → C=CN1CCC(C(O)OC)C1: -0.551 | 0.008
C=CN1CCC(C=O)C1 + [H][H] → CCN1CCC(C=O)C1: -1.102 | -0.726
C=CN1CCC(C=O)C1 + C=CC=C → O=CC1CCN(C2CC=CCC2)C1: -1.520 | -0.870
C=CN1CCC(CC)C1 + Br → CCC1CCN(CCBr)C1: -0.472 | -0.005
C=CN1CCC(CC)C1 + ClCl → C=CN1CCC(Cl)(CC)C1 + Cl: -1.419 | -1.375
C=CN1CCC(CC)C1 + Cl → CCC1CCN(CCCl)C1: -0.374 | 0.079
C=CN1CCC(CC)C1 + Br → CCC1CCN(C(C)Br)C1: -0.914 | -0.432
C=CN1CCC(CC)C1 + BrBr → CCC1CCN(C(Br)CBr)C1: -1.362 | -0.863
C=CN1CCC(CC)C1 + Cl → CCC1CCN(C(C)Cl)C1: -0.761 | -0.278
C=CN1CCC(CC)C1 + O → CCC1CCN(C(C)O)C1: -0.452 | 0.049
C=CN1CCC(CC)C1 + C → C=CN1CCC(C)C1 + CC: 0.117 | 0.079
C=CN1CCC(CN)C1 + Br → CC(Br)N1CCC(CN)C1: -0.919 | -0.445
C=CN1CCC(CN)C1 + C → C=CN1CCC(C)C1 + CN: 0.196 | 0.104
C=CN1CCC(CN)C1 + ClCl → C=CN1CC(CN)CC1Cl + Cl: -1.590 | -1.571
C=CN1CCC(CN)C1 + BrBr → NCC1CCN(C(Br)CBr)C1: -1.371 | -0.880
C=CN1CCC(CN)C1 + [H][H] → CCN1CCC(CN)C1: -1.079 | -0.684
C=CN1CCC(CN)C1 + Cl → NCC1CCN(CCCl)C1: -0.386 | 0.064
C=CN1CCC(CN)C1 + Cl → CC(Cl)N1CCC(CN)C1: -0.769 | -0.294
C=CN1CCC(CN)C1 + Br → NCC1CCN(CCBr)C1: -0.479 | -0.021
C=CN1CCC(CO)C1 + BrBr → OCC1CCN(C(Br)CBr)C1: -1.302 | -0.848
C=CN1CCC(CO)C1 + ClCl → C=CN1CCC(C(O)Cl)C1 + Cl: -1.453 | -1.455
C=CN1CCC(CO)C1 + O → CC(O)N1CCC(CO)C1: -0.508 | -0.014
C=CN1CCC(CO)C1 + [H][H] → CCN1CCC(CO)C1: -1.149 | -0.768
C=CN1CCC(CO)C1 → C=CN1CCC(C=O)C1 + [H][H]: 0.795 | 0.381
C=CN1CCC(CO)C1 + C=CC=C → OCC1CCN(C2CC=CCC2)C1: -1.572 | -0.919
C=CN1CCC(CO)C1 + Cl → CC(Cl)N1CCC(CO)C1: -0.756 | -0.288
C=CN1CCC(CO)C1 → C=CN1CCC(=C)C1 + O: 0.357 | -0.150